Enthalpies of isomers (computed, gas phase, 298.15 K)

**C11H12O2 (±0.2 kcal/mol)**

isomer: relative enthalpy (kcal/mol)
O=C(/C=C\CO)Cc1ccccc1: 0.5
O=C(/C=C/CO)Cc1ccccc1: 0.0

**C3H6N2O3Si (±0.19 kcal/mol)**

O=C(C[SiH3])/N=C/[N+](=O)[O-]: 1.3
O=C(C[SiH3])/N=C\[N+](=O)[O-]: 0.0

**C9H16BNO3 (±0.6 kcal/mol)**

CC(=O)[C@@]12CCC[C@@H](B(O)O)[C@@H]1CN2: 24.6
C=C[C@@H](C[C@H](C=C)B(O)O)NC(C)=O: 18.4
Cc1cc(B(O)O)n(C(C)(C)C)c1O: 9.0
NC(=O)OB(O)[C@@H]1C[C@H]2CCCC[C@H]21: 0.0

**C15H24N3O3PS2 (±0.3 kcal/mol)**

CP(C)[C@@H]1CNCC[C@@H]2[C@H]([C@H](Oc3cnsn3)C(=O)O)CSC[C@@H]21: 2.2
CP(C)[C@@H]1CNCC[C@@H]2[C@@H]([C@H](Oc3cnsn3)C(=O)O)CSC[C@@H]21: 1.7
CP(C)[C@@H]1CNCC[C@@H]2[C@H]1CSC[C@@H]2[C@@H](Oc1cnsn1)C(=O)O: 1.3
CP(C)[C@@H]1CNCC[C@@H]2[C@H]([C@@H](Oc3cnsn3)C(=O)O)CSC[C@@H]21: 0.0